**Calculated enthalpies of isomers (isolated molecules, 298.15 K)**

**C9H11NO2S (±0.02 eV)**

| isomer | relative enthalpy (eV) |
| --- | --- |
| O=[N+]([O-])CSCCc1ccccc1 | 2.632 |
| COCNC(=O)c1cccc(S)c1 | 0.000 |

**C8H12F4 (±0.01 eV)**

| isomer | relative enthalpy (eV) |
| --- | --- |
| C[C@H]1C[C@H](F)C[C@H](C(F)(F)F)C1 | 0.111 |
| C[C@H]1C[C@@H](F)C[C@H](C(F)(F)F)C1 | 0.099 |
| C[C@H]1C[C@@H](F)C[C@@H](C(F)(F)F)C1 | 0.028 |
| C[C@H]1C[C@H](F)C[C@@H](C(F)(F)F)C1 | 0.000 |

**C16H21N (±0.012 eV)**

| isomer | relative enthalpy (eV) |
| --- | --- |
| C(=N/[C@H]1CC[C@H]2CCCC[C@H]21)/c1ccccc1 | 0.081 |
| C(=N/[C@H]1CC[C@@H]2CCCC[C@@H]21)/c1ccccc1 | 0.024 |
| C(=N/[C@H]1CC[C@@H]2CCCC[C@H]21)/c1ccccc1 | 0.021 |
| C(=N/[C@H]1CC[C@H]2CCCC[C@@H]21)/c1ccccc1 | 0.000 |